Electron affinities of radicals (computed, isolated molecules, 298.15 K, machine-learned potential, ±0.02 eV):

radical: anion, electron affinity (eV)
O=Cc1ccc([S])[nH]1: O=Cc1ccc([S-])[nH]1, 2.672
O=CC1=CC=C(S)[N]1: O=Cc1ccc(S)[n-]1, 2.841
CC([CH]S(C)(=O)=O)[N+](=O)[O-]: CC([CH-]S(C)(=O)=O)[N+](=O)[O-], 2.874
[CH2]S(=O)(=O)CC(C)[N+](=O)[O-]: [CH2-]S(=O)(=O)CC(C)[N+](=O)[O-], 2.731
[CH2]C(=O)C(Br)CCB(O)O: [CH2-]C(=O)C(Br)CCB(O)O, 3.004
CC(=O)[C](Br)CCB(O)O: CC(=O)[C-](Br)CCB(O)O, 1.895
CC(=O)C(Br)CCB([O])O: CC(=O)C(Br)CCB([O-])O, 3.402